# Computed isomers (isolated molecules, 298.15 K)

## C14H24OS (±1.1 kJ/mol)

isomer: enthalpy above the lowest of these (kJ/mol)
C1CCC[C@]23CSCC[C@H]2COC[C@@H]3CC1: 0
C1CCC[C@]23CSCC[C@H]2COC[C@H]3CC1: 6
C1CCC[C@]23CSCC[C@@H]2COC[C@@H]3CC1: 27
C1CCC[C@]23CSCC[C@@H]2COC[C@H]3CC1: 27

## C17H31F3N2O2 (±1.4 kJ/mol)

C[C@H](COC(F)(F)F)[C@@H]1CO[C@@H]2[C@H](C1)NC[C@@H](N)C[C@H]2C(C)(C)C: 0
C[C@H](COC(F)(F)F)[C@@H]1CO[C@H]2[C@@H](C1)NC[C@H](N)C[C@@H]2C(C)(C)C: 1
C[C@H](COC(F)(F)F)[C@H]1CO[C@@H]2[C@H](C1)NC[C@@H](N)C[C@H]2C(C)(C)C: 13
C[C@H](COC(F)(F)F)[C@H]1CO[C@@H]2[C@@H](C1)NC[C@@H](N)C[C@@H]2C(C)(C)C: 25

## C8H14O2S (±0.9 kJ/mol)

C=C[C@H](CC)O/C=C/[S@@](C)=O: 0
C=C[C@H](CC)O/C=C/[S@](C)=O: 1
C=C[C@H](CC)O/C=C\[S@@](C)=O: 8
C=C[C@H](CC)O/C=C\[S@](C)=O: 9

## C9H8O3S (±2 kJ/mol)

CC(=O)c1cc(S)cc(C(=O)O)c1: 0
CSc1ccc(C(=O)O)cc1C=O: 36
CS(=O)(=O)c1ccc2ccoc2c1: 131
CS(=O)(=O)c1cc2ccccc2o1: 150
CS(=O)(=O)c1occ2ccccc12: 200
C#Cc1occ(SC)c1C(=O)OC: 301

## C11H15N5O2S2 (±4 kJ/mol)

O=C(CC(=O)N[C@H]1C[C@@H](NCS)S1)Nc1ccnnc1: 0
CC(C)(CS(C)(=O)=O)c1nnc(Sc2cccnn2)[nH]1: 62

## C9H14O2 (±0.9 kJ/mol)

C#CCC[C@H](O)[C@H](O)C1CC1: 0
C#CCC[C@H](O)[C@@H](O)C1CC1: 1

## C9H9FO2S (±1 kJ/mol)

O=C(/C=C/c1cccs1)OCCF: 0
O=C(/C=C\c1cccs1)OCCF: 18

## C7H11NO3S (±0.9 kJ/mol)

CS(=O)(=O)O[C@H]1CCC[C@H]1C#N: 0
CS(=O)(=O)O[C@H]1CCC[C@@H]1C#N: 2